Computed reaction thermochemistry (gas phase, 298.15 K, machine-learned potential, ±0.7 kcal/mol)

{"reaction": "N#CC(O)(Cc1ccc([N+](=O)[O-])cc1)C(=O)O ⇌ O=C(O)C(=O)Cc1ccc([N+](=O)[O-])cc1 + C#N", "heat_of_reaction_kcal_per_mol": 12.5}
{"reaction": "CNC(=O)C(=O)Cc1ccc([N+](=O)[O-])cc1 + O ⇌ O=C(O)C(=O)Cc1ccc([N+](=O)[O-])cc1 + CN", "heat_of_reaction_kcal_per_mol": 12.3}
{"reaction": "O=C(O)C(Cc1ccc([N+](=O)[O-])cc1)=NO + O ⇌ O=C(O)C(=O)Cc1ccc([N+](=O)[O-])cc1 + NO", "heat_of_reaction_kcal_per_mol": 14.7}
{"reaction": "COC(=O)C(=O)Cc1ccc([N+](=O)[O-])cc1 + O ⇌ O=C(O)C(=O)Cc1ccc([N+](=O)[O-])cc1 + CO", "heat_of_reaction_kcal_per_mol": 3.7}
{"reaction": "CB(O)O + O=C=O ⇌ O=C(O)CB(O)O", "heat_of_reaction_kcal_per_mol": 3.4}
{"reaction": "CNC(=O)CB(O)O + O ⇌ O=C(O)CB(O)O + CN", "heat_of_reaction_kcal_per_mol": 8.0}
{"reaction": "O=C(O)C(Cl)B(O)O + Cl ⇌ O=C(O)CB(O)O + ClCl", "heat_of_reaction_kcal_per_mol": 21.2}
{"reaction": "COC(=O)CB(O)O + O ⇌ O=C(O)CB(O)O + CO", "heat_of_reaction_kcal_per_mol": 5.1}
{"reaction": "O=C(O)C(Cl)C(=O)C1CCC1 + Cl ⇌ O=C(O)CC(=O)C1CCC1 + ClCl", "heat_of_reaction_kcal_per_mol": 22.9}
{"reaction": "CN=C(CC(=O)O)C1CCC1 + O ⇌ O=C(O)CC(=O)C1CCC1 + CN", "heat_of_reaction_kcal_per_mol": 0.4}
{"reaction": "CCC(=O)O + O=CC1CCC1 ⇌ O=C(O)CC(=O)C1CCC1 + C", "heat_of_reaction_kcal_per_mol": -7.8}
{"reaction": "N#CC(O)(CC(=O)O)C1CCC1 ⇌ O=C(O)CC(=O)C1CCC1 + C#N", "heat_of_reaction_kcal_per_mol": 14.1}